# Electron affinities of radicals (computed, gas phase, 298.15 K, ±0.5 kcal/mol)

radical	anion	electron affinity (kcal/mol)
[CH2]C(=O)c1cc(N(C)C)[nH]n1	[CH2-]C(=O)c1cc(N(C)C)[nH]n1	40.0